Calculated conformers (isolated molecules, atoms numbered as in the SMILES, hydrogens last, ±0.1 kcal/mol)

**C#Cn1ccc([N+](=O)[O-])c1/C(=N\O)NS(=O)(=O)[C@@H]1CCCSC1**

conformer,shape,ΔE (kcal/mol)
1,C5-C6-N7-O8 -8°; C6-C10-C11-N12 -110°; C11-N12-O13-H27 -178°; C10-C11-N14-S15 166°; C11-N14-S15-O16 177°; S15 on C18 equatorial,0.00
2,C5-C6-N7-O8 166°; C6-C10-C11-N12 -60°; C11-N12-O13-H27 180°; C10-C11-N14-S15 -40°; C11-N14-S15-O16 23°; S15 on C18 axial,0.35
3,C5-C6-N7-O8 9°; C6-C10-C11-N12 110°; C11-N12-O13-H27 176°; C10-C11-N14-S15 -168°; C11-N14-S15-O16 51°; S15 on C18 axial,3.56
4,C5-C6-N7-O8 11°; C6-C10-C11-N12 67°; C11-N12-O13-H27 179°; C10-C11-N14-S15 -144°; C11-N14-S15-O16 18°; S15 on C18 axial,3.94
5,C5-C6-N7-O8 172°; C6-C10-C11-N12 116°; C11-N12-O13-H27 -179°; C10-C11-N14-S15 -17°; C11-N14-S15-O16 26°; S15 on C18 axial,5.25

**ONc1nc2c(C(F)(F)F)cccc2o1**

conformer,shape,ΔE (kcal/mol)
1,H16-O1-N2-C3 117°; O1-N2-C3-N4 140°; C5-C6-C7-F8 59°,0.00
2,H16-O1-N2-C3 1°; O1-N2-C3-N4 12°; C5-C6-C7-F8 60°; hydrogen bond O1-H···N4 2.06 Å,1.10

**CC(=O)[C@@H]1[C@@H](NCC2COC2)OCC[C@@H]1C(C)(C)C**

conformer,shape,ΔE (kcal/mol)
1,C1-C2-C4-C5 -93°; C4-C5-N6-C7 -180°; C5-N6-C7-C8 -170°; N6-C7-C8-C9 -36°; C14-C15-C16-C17 63°; C2 on C4 axial; N6 on C5 axial; C16 on C15 equatorial,0.00
2,C1-C2-C4-C5 56°; C4-C5-N6-C7 176°; C5-N6-C7-C8 67°; N6-C7-C8-C9 -84°; C14-C15-C16-C17 -55°; C2 on C4 axial; N6 on C5 axial; C16 on C15 equatorial,0.11
3,C1-C2-C4-C5 -88°; C4-C5-N6-C7 176°; C5-N6-C7-C8 176°; N6-C7-C8-C9 169°; C14-C15-C16-C17 -172°; C2 on C4 axial; N6 on C5 axial; C16 on C15 equatorial,0.12
4,C1-C2-C4-C5 61°; C4-C5-N6-C7 -61°; C5-N6-C7-C8 -46°; N6-C7-C8-C9 -69°; C14-C15-C16-C17 -56°; C2 on C4 axial; N6 on C5 axial; C16 on C15 equatorial,1.37
5,C1-C2-C4-C5 -93°; C4-C5-N6-C7 -71°; C5-N6-C7-C8 -164°; N6-C7-C8-C9 170°; C14-C15-C16-C17 63°; C2 on C4 axial; N6 on C5 axial; C16 on C15 equatorial,1.92

**CC(=O)[C@@H]1[C@H](C(C)(C)C)CCO[C@@H]1NCC1COC1**

conformer,shape,ΔE (kcal/mol)
1,C1-C2-C4-C5 68°; C4-C5-C6-C7 47°; O12-C13-N14-C15 59°; C13-N14-C15-C16 173°; N14-C15-C16-C17 -166°; C2 on C4 axial; C6 on C5 equatorial; N14 on C13 equatorial,0.00
2,C1-C2-C4-C5 68°; C4-C5-C6-C7 164°; O12-C13-N14-C15 55°; C13-N14-C15-C16 65°; N14-C15-C16-C17 178°; C2 on C4 axial; C6 on C5 equatorial; N14 on C13 equatorial,0.55
3,C1-C2-C4-C5 67°; C4-C5-C6-C7 164°; O12-C13-N14-C15 -52°; C13-N14-C15-C16 178°; N14-C15-C16-C17 72°; C2 on C4 axial; C6 on C5 equatorial; N14 on C13 equatorial,2.83
4,C1-C2-C4-C5 68°; C4-C5-C6-C7 45°; O12-C13-N14-C15 -53°; C13-N14-C15-C16 172°; N14-C15-C16-C17 -75°; C2 on C4 axial; C6 on C5 equatorial; N14 on C13 equatorial,2.95
5,C1-C2-C4-C5 66°; C4-C5-C6-C7 165°; O12-C13-N14-C15 76°; C13-N14-C15-C16 98°; N14-C15-C16-C17 56°; C2 on C4 axial; C6 on C5 equatorial; N14 on C13 equatorial,3.09